**Isomers, calculated (gas phase, 298.15 K)**

**C11H9F3O3 (±3 kJ/mol)**

isomer,ΔH relative to the lowest isomer listed (kJ/mol)
COc1ccc(C(=C=O)COC(F)(F)F)cc1,204.0
O=C1OC[C@H](Oc2ccccc2)[C@H]1C(F)(F)F,88.8
O=C1OC[C@H](c2ccc(C(F)(F)F)cc2)[C@H]1O,55.3
CC(=O)OCC(=O)c1ccc(C(F)(F)F)cc1,47.9
O=C(O)CCC(=O)c1ccc(C(F)(F)F)cc1,0.0

**C18H25NO2S (±1.3 kJ/mol)**

isomer,ΔH relative to the lowest isomer listed (kJ/mol)
c1cc2c(o1)C[C@H](C[C@H]1CC[C@]34CCCO[C@@H]3CC[C@H]4S1)N2,88.3
c1cc2c(o1)C[C@H](C[C@H]1CC[C@]34CCCO[C@H]3CC[C@H]4S1)N2,9.2
c1cc2c(o1)C[C@H](C[C@H]1CC[C@]34CCCO[C@@H]3CC[C@@H]4S1)N2,8.6
c1cc2c(o1)C[C@H](C[C@H]1CC[C@]34CCCO[C@H]3CC[C@@H]4S1)N2,0.0

**C13H18N4O4S (±1.3 kJ/mol)**

isomer,ΔH relative to the lowest isomer listed (kJ/mol)
O=C(C/C(=N\O)[C@H]1CCCN1/C=N\OCCO)c1cncs1,16.6
O=C(C/C(=N/O)[C@H]1CCCN1/C=N\OCCO)c1cncs1,6.9
O=C(C/C(=N/O)[C@H]1CCCN1/C=N/OCCO)c1cncs1,4.5
O=C(C/C(=N\O)[C@H]1CCCN1/C=N/OCCO)c1cncs1,0.0

**C8H10ClN6O3PS (±1.3 kJ/mol)**

isomer,ΔH relative to the lowest isomer listed (kJ/mol)
C[P@](CS(C)(=O)=O)n1nnc(/N=C(/Cl)c2ncco2)n1,5.4
C[P@](CS(C)(=O)=O)n1nnc(/N=C(\Cl)c2ncco2)n1,0.0

**C7H11NO (±0.8 kJ/mol)**

isomer,ΔH relative to the lowest isomer listed (kJ/mol)
C=CCC(=O)/N=C\CC,7.5
C=CCC(=O)/N=C/CC,0.0

**C12H10FNO (±1 kJ/mol)**

isomer,ΔH relative to the lowest isomer listed (kJ/mol)
Fc1ccc(C/N=C\c2ccco2)cc1,9.9
Fc1ccc(C/N=C/c2ccco2)cc1,0.0